Deprotonation enthalpies, calculated (gas phase, 298.15 K, ±0.02 eV)

COC(=O)CC#CCN

ion formed: atom; deprotonation enthalpy (eV)
COC(=O)[CH-]C#CCN: C; 15.284
COC(=O)CC#CC[NH-]: N; 16.870

COC(=O)CC#CCN(C)C

COC(=O)[CH-]C#CCN(C)C: C; 15.243

COC(=O)CC#CCNC(C)=O

COC(=O)[CH-]C#CCNC(C)=O: C; 15.061
COC(=O)CC#CC[N-]C(C)=O: N; 15.419
[CH2-]C(=O)NCC#CCC(=O)OC: C; 16.218

COC(=O)CC#CCO

COC(=O)[CH-]C#CCO: C; 15.111
COC(=O)CC#CC[O-]: O; 15.951

COC(=O)CC#CCOC(C)=O

COC(=O)[CH-]C#CCOC(C)=O: C; 15.064
[CH2-]C(=O)OCC#CCC(=O)OC: C; 15.969

COC(=O)CC#CCS

COC(=O)CC#CC[S-]: S; 15.084
COC(=O)[CH-]C#CCS: C; 15.159